**Calculated proton affinities (isolated molecules, 298.15 K, from a machine-learned potential, ±0.02 eV)**

O=C(C=CC(O)C1CC1)[N+](=O)[O-]

ion formed: atom | proton affinity (eV)
O=C(C=CC([OH2+])C1CC1)[N+](=O)[O-]: O | 8.206
O=[N+]([O-])C(=[OH+])C=CC(O)C1CC1: O | 8.119

O=C(O)N1CCCOC1

OC(=[OH+])N1CCCOC1: O | 8.844
O=C(O)N1CCC[OH+]C1: O | 8.468

COCC(=O)OCO

COCC(=[OH+])OCO: O | 8.749
C[OH+]CC(=O)OCO: O | 8.470
COCC(=O)[OH+]CO: O | 8.013

CC(C)(C)CC(N)CC(C)(C)C

CC(C)(C)CC([NH3+])CC(C)(C)C: N | 9.943

COC(=O)OCC=O

COC(=[OH+])OCC=O: O | 8.582
COC(=O)[OH+]CC=O: O | 7.801
C[OH+]C(=O)OCC=O: O | 7.627

CP(C)CP(C)C1CC1

CP(C[PH+](C)C)C1CC1: P | 10.144
CP(C)C[PH+](C)C1CC1: P | 10.121

C#CC=CC=C=O

C#CC=CC=C=[OH+]: O | 6.946

O=C(O)CNCC1CC1

O=C(O)C[NH2+]CC1CC1: N | 9.709

CSCNC(=O)C(N)C(C)(C)C

CSCNC(=O)C([NH3+])C(C)(C)C: N | 9.731
CSCNC(=[OH+])C(N)C(C)(C)C: O | 9.668
C[SH+]CNC(=O)C(N)C(C)(C)C: S | 8.906

O=C(O)NO

ONC(O)=[OH+]: O | 8.483
O=C([OH2+])NO: O | 7.223

CC(C)C1CCOC1=O

CC(C)C1CCOC1=[OH+]: O | 8.844

C=CCCC(=O)C(O)c1ccc(C)cc1

C=CCCC(=[OH+])C(O)c1ccc(C)cc1: O | 9.026
C=CCCC(=O)C([OH2+])c1ccc(C)cc1: O | 8.807